Effects of one substituent (calculated, gas phase, 298.15 K, ±2 kJ/mol):

Bond dissociation enthalpy

substituent: molecule | product | bond dissociation enthalpy (kJ/mol)
- methoxy: COCC(N)CC=O | COCC(N)[CH]C=O + [H] | 382.4
- aminomethyl: NCCC(N)CC=O | NCCC(N)[CH]C=O + [H] | 383.8
- methyl: CCC(N)CC=O | CCC(N)[CH]C=O + [H] | 385.5
- isopropyl: CC(C)CC(N)CC=O | CC(C)CC(N)[CH]C=O + [H] | 385.6
- H: CC(N)CC=O | CC(N)[CH]C=O + [H] | 388.1

Deprotonation enthalpy

substituent: molecule | product | deprotonation enthalpy (kJ/mol)
- cyanomethyl: N#CCNC(=O)Nc1ccc(F)cc1 | N#CCNC(=O)[N-]c1ccc(F)cc1 | 1400.7
- chloromethyl: O=C(NCCl)Nc1ccc(F)cc1 | O=C([N-]c1ccc(F)cc1)NCCl | 1402.3
- phenoxy: O=C(NOc1ccccc1)Nc1ccc(F)cc1 | O=C([N-]c1ccc(F)cc1)NOc1ccccc1 | 1419.2
- trimethylsilyl: C[Si](C)(C)NC(=O)Nc1ccc(F)cc1 | C[Si](C)(C)NC(=O)[N-]c1ccc(F)cc1 | 1429.1
- benzyl: O=C(NCc1ccccc1)Nc1ccc(F)cc1 | O=C([N-]c1ccc(F)cc1)NCc1ccccc1 | 1429.6

- tert-butyl: CCC(N)C(=O)NCC(C)(C)C | CCC([NH-])C(=O)NCC(C)(C)C | 1570.6
- vinyl: C=CCNC(=O)C(N)CC | C=CCNC(=O)C([NH-])CC | 1572.6
- isopropyl: CCC(N)C(=O)NCC(C)C | CCC([NH-])C(=O)NCC(C)C | 1576.4
- methyl: CCNC(=O)C(N)CC | CCNC(=O)C([NH-])CC | 1580.8
- H: CCC(N)C(=O)NC | CCC([NH-])C(=O)NC | 1581.9